**Calculated conformers (gas phase, atoms numbered as in the SMILES, hydrogens last, from a machine-learned potential, ±0.1 kcal/mol)**

**O=C(C/C=C\Cc1nnsn1)c1nncc2cccnc12**

{"conformer": "1", "shape": "O1-C2-C3-C4 112°; C2-C3-C4-C5 101°; C4-C5-C6-C7 -123°; C5-C6-C7-N8 35°; O1-C2-C12-N13 127°", "energy_above_the_lowest_kcal_per_mol": 0.00}
{"conformer": "2", "shape": "O1-C2-C3-C4 108°; C2-C3-C4-C5 102°; C4-C5-C6-C7 -126°; C5-C6-C7-N8 54°; O1-C2-C12-N13 127°", "energy_above_the_lowest_kcal_per_mol": 0.08}
{"conformer": "3", "shape": "O1-C2-C3-C4 108°; C2-C3-C4-C5 114°; C4-C5-C6-C7 -111°; C5-C6-C7-N8 110°; O1-C2-C12-N13 -73°", "energy_above_the_lowest_kcal_per_mol": 1.65}
{"conformer": "4", "shape": "O1-C2-C3-C4 -137°; C2-C3-C4-C5 -115°; C4-C5-C6-C7 127°; C5-C6-C7-N8 -35°; O1-C2-C12-N13 66°", "energy_above_the_lowest_kcal_per_mol": 2.07}
{"conformer": "5", "shape": "O1-C2-C3-C4 126°; C2-C3-C4-C5 116°; C4-C5-C6-C7 -119°; C5-C6-C7-N8 -66°; O1-C2-C12-N13 -73°", "energy_above_the_lowest_kcal_per_mol": 2.67}

**COC(=O)c1cnc(S(C)(=O)=O)o1**

{"conformer": "1", "shape": "C1-O2-C3-O4 0°; O2-C3-C5-C6 180°; N7-C8-S9-C10 0°", "energy_above_the_lowest_kcal_per_mol": 0.00}
{"conformer": "2", "shape": "C1-O2-C3-O4 0°; O2-C3-C5-C6 0°; N7-C8-S9-C10 0°", "energy_above_the_lowest_kcal_per_mol": 0.47}
{"conformer": "3", "shape": "C1-O2-C3-O4 0°; O2-C3-C5-C6 3°; N7-C8-S9-C10 118°", "energy_above_the_lowest_kcal_per_mol": 1.58}
{"conformer": "4", "shape": "C1-O2-C3-O4 0°; O2-C3-C5-C6 180°; N7-C8-S9-C10 -180°", "energy_above_the_lowest_kcal_per_mol": 2.51}

**C=C[C@@H](S/C=C/N(C)C)c1ccc([N+](=O)[O-])cc1**

{"conformer": "1", "shape": "C1-C2-C3-S4 122°; C2-C3-S4-C5 70°; C3-S4-C5-C6 92°; C5-C6-N7-C8 8°; C2-C3-C10-C11 -22°", "energy_above_the_lowest_kcal_per_mol": 0.00}
{"conformer": "2", "shape": "C1-C2-C3-S4 108°; C2-C3-S4-C5 -61°; C3-S4-C5-C6 -104°; C5-C6-N7-C8 7°; C2-C3-C10-C11 -61°", "energy_above_the_lowest_kcal_per_mol": 0.40}
{"conformer": "3", "shape": "C1-C2-C3-S4 110°; C2-C3-S4-C5 172°; C3-S4-C5-C6 102°; C5-C6-N7-C8 -7°; C2-C3-C10-C11 -58°", "energy_above_the_lowest_kcal_per_mol": 0.44}
{"conformer": "4", "shape": "C1-C2-C3-S4 112°; C2-C3-S4-C5 171°; C3-S4-C5-C6 109°; C5-C6-N7-C8 153°; C2-C3-C10-C11 -60°", "energy_above_the_lowest_kcal_per_mol": 0.56}
{"conformer": "5", "shape": "C1-C2-C3-S4 122°; C2-C3-S4-C5 74°; C3-S4-C5-C6 -100°; C5-C6-N7-C8 7°; C2-C3-C10-C11 -27°", "energy_above_the_lowest_kcal_per_mol": 0.63}

**C=C(C)NC(=S)NOC(C)=O**

{"conformer": "1", "shape": "C1-C2-N4-C5 4°; C2-N4-C5-S6 -10°; N4-C5-N7-O8 -60°; C5-N7-O8-C9 98°; N7-O8-C9-C10 168°; hydrogen bond N4-H···O11 1.94 Å", "energy_above_the_lowest_kcal_per_mol": 0.00}
{"conformer": "2", "shape": "C1-C2-N4-C5 173°; C2-N4-C5-S6 0°; N4-C5-N7-O8 -25°; C5-N7-O8-C9 -114°; N7-O8-C9-C10 179°", "energy_above_the_lowest_kcal_per_mol": 0.34}
{"conformer": "3", "shape": "C1-C2-N4-C5 -31°; C2-N4-C5-S6 -178°; N4-C5-N7-O8 -166°; C5-N7-O8-C9 78°; N7-O8-C9-C10 -170°", "energy_above_the_lowest_kcal_per_mol": 0.38}
{"conformer": "4", "shape": "C1-C2-N4-C5 -151°; C2-N4-C5-S6 10°; N4-C5-N7-O8 55°; C5-N7-O8-C9 -97°; N7-O8-C9-C10 -170°; hydrogen bond N4-H···O11 1.98 Å", "energy_above_the_lowest_kcal_per_mol": 0.56}
{"conformer": "5", "shape": "C1-C2-N4-C5 -12°; C2-N4-C5-S6 -2°; N4-C5-N7-O8 22°; C5-N7-O8-C9 -119°; N7-O8-C9-C10 -4°", "energy_above_the_lowest_kcal_per_mol": 1.62}